**Geometry (computed, gas phase, Å, at the energy minimum)**

COC(=O)CC(=O)C(=O)COc1ccccc1, C12H12O5:

Rotational constants (GHz): 0.712, 0.308, 0.234

29
C12H12O5
O -0.1355 -1.4575 -3.4925
O -0.9839 -2.4756 0.5193
H -0.7913 -3.0286 -1.4031
H 0.8397 4.7571 -1.6294
H 0.7849 3.4995 -0.3615
C 1.0485 3.7214 -1.3917
H -1.7233 -2.8903 2.8808
C 0.4786 -0.4916 3.8596
C -0.9684 -2.1196 2.8235
C -0.5340 0.8828 -3.1129
H 0.8867 -0.4611 0.4965
C -1.0015 -0.9195 -1.3414
H 0.8480 0.0022 4.7462
C 0.3596 1.6345 -2.1597
O 0.2253 2.9518 -2.2829
H -0.1797 1.0105 -4.1336
H -0.8914 -1.7597 4.9265
C 0.5008 -0.7758 1.4546
C -0.4972 -1.4818 3.9591
H 1.7181 0.6254 2.5129
H 0.6179 -2.1866 -0.7771
H -1.5473 1.2743 -3.0330
C -0.5017 -0.5800 -2.7481
C -0.4652 -1.7686 1.5718
C 0.9671 -0.1461 2.6086
O 1.1154 1.0954 -1.3869
O -1.7913 -0.1906 -0.7945
H 2.0969 3.4889 -1.5554
C -0.4760 -2.2108 -0.7558

NCC(=O)/C=C(/O)C(F)(F)F, C5H6F3NO2:

Rotational constants (GHz): 2.219, 0.641, 0.548

17
C5H6F3NO2
H -0.1717 -1.9993 1.7444
H 1.0573 0.0403 -3.4706
F -0.0798 2.3198 -1.3532
O -0.0126 1.0115 1.0957
H -0.2705 -0.2899 3.4325
H -0.2294 -1.6796 -0.8079
C -0.2492 -0.1248 0.7424
C 0.9309 1.5114 -1.6231
H -1.7724 -1.5228 1.2486
F 1.3826 1.8539 -2.8530
C 0.0113 -0.6420 -0.6146
O 0.6949 -0.5796 -2.8307
H -1.7565 0.1225 2.9837
C -0.8513 -1.1441 1.6993
F 1.9205 1.7452 -0.7779
N -1.1220 -0.6643 3.0334
C 0.5178 0.0419 -1.6493

C[C@H]1C[C@H](F)CO1, C5H9FO:

Rotational constants (GHz): 4.984, 2.066, 1.716

16
C5H9FO
H -1.9192 -0.6971 1.4675
O -0.0802 -1.1505 0.6034
H 0.7399 0.6232 1.2791
C -0.0852 0.7575 -0.7020
F -1.8250 1.5485 0.6991
C -1.4530 -0.7959 0.4855
C -1.5080 0.5539 -0.2274
H 2.5563 -0.9962 0.7603
C 0.7067 0.0171 0.3660
C 2.0960 -0.4088 -0.0313
H 2.0542 -1.0156 -0.9346
H -1.9573 -1.5810 -0.0754
H -2.2615 0.6056 -1.0094
H 0.1592 1.8128 -0.7960
H 0.0585 0.2620 -1.6638
H 2.7187 0.4645 -0.2210

C[C@H]1C[C@@H](F)CO1, C5H9FO:

Rotational constants (GHz): 4.831, 2.052, 1.749

16
C5H9FO
C 0.0678 -0.9047 -0.5275
H 1.4674 -0.1556 -2.0685
H 1.8433 1.3854 -0.2972
H 0.5739 2.2935 -1.1645
H -0.9276 -1.2099 -0.8462
O -0.0798 1.2177 0.4485
H -1.1729 0.1017 2.5872
H 0.9423 -0.3135 1.3599
H 0.7043 -1.7853 -0.4821
F -0.4047 0.4135 -2.4639
C 0.5787 0.1432 -1.5163
H -2.0999 -0.3323 1.1433
C 0.0037 -0.1572 0.8112
C -1.1721 -0.5075 1.6856
C 0.8029 1.3675 -0.6453
H -1.1275 -1.5565 1.9759

CC/C=C(/O)CC=O, C6H10O2:

Rotational constants (GHz): 3.573, 1.105, 0.976

18
C6H10O2
H 1.5623 2.0345 -2.3401
H 1.5294 0.9469 -0.0869
H 1.2056 -0.9453 0.5461
H 0.5429 0.5905 -2.3618
C -0.6037 1.0070 0.1486
H 0.7373 -3.3063 0.8078
H 0.8407 2.5462 -0.0306
H -1.4883 1.6210 0.0234
O -2.0130 -0.4339 1.3306
C -0.0970 -2.5852 0.7991
O -1.2254 -2.9720 0.5945
H -2.1707 -1.3765 1.1890
C 0.2853 -1.1585 1.0877
H -0.1943 2.1852 -2.2944
C -0.7831 -0.1464 0.7956
C 0.6493 1.5911 -1.9442
C 0.6758 1.5382 -0.4179
H 0.5469 -1.1367 2.1536

CC#CCCCCCl, C7H11Cl:

Rotational constants (GHz): 3.463, 0.678, 0.642

19
C7H11Cl
H 1.6227 0.3703 -1.8932
H -3.0989 -0.8835 -2.5421
H 1.5959 -1.5839 -0.4303
H 1.2029 1.4380 -0.5777
C 0.8300 -0.6630 1.3389
C -0.3673 0.2267 -1.2536
C -2.9616 -0.1875 -1.7166
H 1.3166 -1.3673 2.0142
H 2.6487 -0.3450 0.2355
H 0.1305 1.3864 1.4261
C 1.6078 -0.5957 0.0305
C -1.5417 0.0362 -1.4570
Cl 2.2457 1.4158 2.4353
H -3.4593 0.7458 -1.9736
C 1.0536 0.4281 -0.9649
C 0.6646 0.6678 2.0412
H 0.1403 0.5536 2.9848
H -3.4538 -0.6028 -0.8389
H -0.1767 -1.0399 1.1414